Electron affinities of radicals (computed, gas phase, 298.15 K, machine-learned potential, ±3 kJ/mol)

radical: anion, electron affinity (kJ/mol)
- CCNC(=O)[C](CN)CC(F)(F)F: CCNC(=O)[C-](CN)CC(F)(F)F, 177.6
- C[CH]S(=O)(=O)C1(OC)Cc2nsc(C(=O)NC(F)F)c21: C[CH-]S(=O)(=O)C1(OC)Cc2nsc(C(=O)NC(F)F)c21, 282.8
- CC[N]C(=O)C(CN)CC(F)(F)F: CC[N-]C(=O)C(CN)CC(F)(F)F, 301.6
- O=[N+]([O-])c1ccc(C2=CC=C(CCl)[N]2)cc1: O=[N+]([O-])c1ccc(-c2ccc(CCl)[n-]2)cc1, 303.0
- CCS(=O)(=O)C1(OC)Cc2nsc(C(=O)[N]C(F)F)c21: CCS(=O)(=O)C1(OC)Cc2nsc(C(=O)[N-]C(F)F)c21, 450.9